Electron affinities of radicals, calculated (gas phase, 298.15 K, machine-learned potential, ±0.4 kcal/mol)

radical: anion | electron affinity (kcal/mol)
- C=CC=N[NH]: C=CC=N[NH-] | 36.2
- NC(=S)[CH]C(=O)O: NC(=S)[CH-]C(=O)O | 67.9
- [C]#CCC(C)(C)SC: [C-]#CCC(C)(C)SC | 71.5
- [NH]C(=S)CC(=O)O: [NH-]C(=S)CC(=O)O | 82.1
- NC(=S)CC([O])=O: NC(=S)CC(=O)[O-] | 99.9